Calculated geometry (isolated molecules, Å, at the energy minimum):

CC(=O)NC1=CCC[C@H]1c1ccc(C#N)cc1, C14H14N2O:

31
CC(=O)NC1=CCC[C@H]1c1ccc(C#N)cc1 C14H14N2O
H 2.704 0.597 -0.040
N -1.155 0.484 -1.339
O -1.728 2.180 -2.738
C 0.039 0.095 2.828
H -0.122 0.934 3.489
C 1.039 -0.547 -0.779
H 3.212 -0.797 -0.988
C 0.417 0.296 1.511
C 0.433 -2.078 1.138
C -2.056 1.328 -1.938
N -0.860 -1.592 5.766
H -3.664 1.713 -0.594
C 2.438 0.912 -2.160
H -1.513 -0.152 -0.647
H -4.146 1.480 -2.276
C -3.484 1.125 -1.493
C 0.059 -2.296 2.458
H 0.583 -2.924 0.479
H 3.111 1.763 -2.058
H 0.611 2.093 -2.890
H 2.741 0.372 -3.061
C -0.538 -1.421 4.667
C 0.621 -0.787 0.649
H 0.549 1.303 1.136
C -0.140 -1.207 3.306
C 0.231 0.516 -1.492
C 2.473 -0.000 -0.923
H -3.702 0.082 -1.271
C 0.992 1.316 -2.250
H -0.083 -3.299 2.834
H 0.937 -1.492 -1.325

Rotational constants (GHz): 0.749, 0.273, 0.220

C#CN[C@@]1(N(C)C)CC[C@](Cl)([N+](=O)[O-])CC1, C10H16ClN3O2:

32
C#CN[C@@]1(N(C)C)CC[C@](Cl)([N+](=O)[O-])CC1 C10H16ClN3O2
H 3.254 0.561 0.993
H 0.197 1.089 -1.910
H 0.182 2.092 0.527
C -0.575 -0.733 -1.057
H -1.377 2.225 1.342
H 1.786 0.881 1.897
C -0.789 1.614 0.663
Cl -3.183 1.121 -0.521
N 0.340 -2.019 0.863
C -0.771 0.646 -1.675
C -0.786 -2.650 1.268
H 0.921 -2.622 0.297
H -1.580 -0.266 1.353
H -1.351 0.589 -2.592
H -0.084 -1.388 -1.774
H 2.656 -1.812 -0.576
H -2.665 -3.662 2.035
C 0.208 -0.666 0.260
C -1.464 1.575 -0.695
N 1.529 -0.092 0.046
N -1.515 2.990 -1.280
C -0.608 0.206 1.215
O -1.511 3.091 -2.494
C -1.793 -3.184 1.665
C 2.285 0.148 1.269
H 1.865 -0.894 -1.875
H 3.274 -0.239 -1.062
H -1.542 -1.187 -0.836
O -1.572 3.915 -0.490
C 2.359 -0.807 -0.911
H -0.141 0.244 2.197
H 2.447 -0.763 1.856

Rotational constants (GHz): 0.726, 0.362, 0.294

C1NC[C@]23NCC[C@H]2NCO[C@H]3N1, C8H16N4O:

29
C1NC[C@]23NCC[C@H]2NCO[C@H]3N1 C8H16N4O
N -0.098 1.202 -0.727
H -1.464 1.454 1.711
C 0.969 1.689 1.416
H 0.559 -2.849 -1.676
H -1.275 -0.646 -2.195
H 1.279 -0.154 -2.491
H -0.562 -2.022 0.255
H 1.808 -1.493 0.036
C 0.581 2.274 0.032
O -2.117 -0.682 0.190
H 2.045 1.539 1.482
H -3.033 -0.215 1.927
C 0.242 0.352 1.462
H 2.331 0.120 -0.437
N 1.440 -0.998 -1.953
C 0.323 -1.906 -2.175
C 0.204 -0.050 -0.023
H -1.726 -1.417 2.068
H 0.752 -0.393 2.077
C -0.864 -1.112 -0.287
H 0.236 -2.099 -3.241
N -1.110 0.549 1.996
N -0.983 -1.469 -1.678
C -2.032 -0.476 1.600
C 1.530 -0.612 -0.550
H 0.672 2.327 2.248
H -1.099 1.347 -0.679
H -0.077 3.138 0.115
H 1.470 2.601 -0.505

Rotational constants (GHz): 1.232, 0.874, 0.622

C1NC[C@]23NCC[C@@H]2NCO[C@H]3N1, C8H16N4O:

29
C1NC[C@]23NCC[C@@H]2NCO[C@H]3N1 C8H16N4O
H -1.714 0.413 -2.863
H -0.990 1.734 0.764
H -3.036 0.086 1.306
N -1.908 -1.456 0.508
H -1.847 0.283 -0.523
C 2.335 -0.121 0.790
N 1.066 -0.919 0.885
H 0.440 1.442 1.751
H -1.286 -2.190 0.832
C -0.382 0.956 1.228
H 1.196 -1.765 0.341
O -0.978 -1.117 -1.691
C 0.109 -0.052 0.173
C -2.250 -0.586 1.655
H -0.536 -0.392 2.703
H -0.286 -0.484 -3.461
C 2.170 0.954 -0.340
C 0.950 0.375 -1.019
H 2.529 0.355 1.749
C -0.756 -0.033 -2.585
H -2.658 -1.209 2.447
H 3.049 1.011 -0.979
H 1.977 1.942 0.076
H 3.165 -0.792 0.582
H 1.297 -0.577 -1.450
C -1.201 -0.594 -0.396
H 0.628 1.472 -2.724
N -1.178 0.227 2.223
N 0.094 1.037 -1.983

Rotational constants (GHz): 1.113, 0.926, 0.632

C1NC[C@]23NCC[C@@H]2NCO[C@@H]3N1, C8H16N4O:

29
C1NC[C@]23NCC[C@@H]2NCO[C@@H]3N1 C8H16N4O
C -2.288 -1.247 0.007
C -2.076 -0.350 -1.240
H -2.164 -2.300 -0.255
C -0.227 -0.145 0.227
H 3.032 -0.278 0.400
N 1.547 0.127 1.874
H -0.006 1.472 1.630
N 1.640 -1.788 0.422
H 1.133 -2.353 1.093
H 1.276 -0.618 -1.255
H 1.208 2.912 -1.462
H 2.098 0.786 2.409
H 3.062 -1.297 1.853
C 2.413 -0.801 1.135
C -1.090 0.682 -0.718
N -1.284 -0.786 0.998
C 0.701 -1.141 -0.493
H -0.106 3.010 -0.250
H -0.786 1.939 -2.305
H -1.648 1.378 -0.070
H 0.113 -1.912 -0.990
H -1.634 -0.910 -2.063
C 0.549 2.330 -0.823
C 0.635 0.822 1.026
H -3.006 0.092 -1.590
N -0.239 1.409 -1.638
O 1.369 1.630 0.077
H -3.286 -1.125 0.423
H -0.940 -1.538 1.578

Rotational constants (GHz): 1.173, 0.905, 0.644